**Tautomers (computed, isolated molecules, 298.15 K, from a machine-learned potential, ±0.4 kcal/mol)**

| tautomer A | tautomer B | ΔH (A to B) (kcal/mol) | ΔG (A to B) (kcal/mol) |
| --- | --- | --- | --- |
| C#CCNC(O)=CCl | C#CCNC(=O)CCl | -22.8 | -23.5 |
| C#CCN=C(O)CCl | C#CCNC(=O)CCl | -15.6 | -16.4 |